## Effects of one substituent, computed (isolated molecules, 298.15 K, ±0.02 eV)

### Bond dissociation enthalpy

substituent: molecule, product, bond dissociation enthalpy (eV)
methylthio: CSC(C#N)CCl, CS[CH]C#N + [CH2]Cl, 3.046
4-pyridyl: N#CC(CCl)c1ccncc1, N#C[CH]c1ccncc1 + [CH2]Cl, 3.009
4-chlorophenyl: N#CC(CCl)c1ccc(Cl)cc1, N#C[CH]c1ccc(Cl)cc1 + [CH2]Cl, 2.951
H: N#CCCCl, [CH2]C#N + [CH2]Cl, 3.487
fluoro: N#CC(F)CCl, N#C[CH]F + [CH2]Cl, 3.485
trifluoromethoxy: N#CC(CCl)OC(F)(F)F, N#C[CH]OC(F)(F)F + [CH2]Cl, 3.405
amino: N#CC(N)CCl, N#C[CH]N + [CH2]Cl, 3.104

substituent: molecule, product, bond dissociation enthalpy (eV)
chloro: NC(=O)CNC(=O)CCl, NC(=O)C[N]C(=O)CCl + [H], 4.839
vinyl: C=CCC(=O)NCC(N)=O, C=CCC(=O)[N]CC(N)=O + [H], 4.783
methyl: CCC(=O)NCC(N)=O, CCC(=O)[N]CC(N)=O + [H], 4.698
dimethylamino: CN(C)CC(=O)NCC(N)=O, CN(C)CC(=O)[N]CC(N)=O + [H], 4.798
acetoxy: CC(=O)OCC(=O)NCC(N)=O, CC(=O)OCC(=O)[N]CC(N)=O + [H], 4.686
H: CC(=O)NCC(N)=O, CC(=O)[N]CC(N)=O + [H], 4.713
carbamoyl: NC(=O)CNC(=O)CC(N)=O, NC(=O)C[N]C(=O)CC(N)=O + [H], 4.790
carboxy: NC(=O)CNC(=O)CC(=O)O, NC(=O)C[N]C(=O)CC(=O)O + [H], 4.774
phenoxy: NC(=O)CNC(=O)COc1ccccc1, NC(=O)C[N]C(=O)COc1ccccc1 + [H], 4.771
hydroxymethyl: NC(=O)CNC(=O)CCO, NC(=O)C[N]C(=O)CCO + [H], 4.798
ethyl: CCCC(=O)NCC(N)=O, CCCC(=O)[N]CC(N)=O + [H], 4.727
methylthio: CSCC(=O)NCC(N)=O, CSCC(=O)[N]CC(N)=O + [H], 4.772

### Proton affinity

substituent: molecule, product, proton affinity (eV)
benzyl: O=CN1CC(Cc2ccccc2)CC1=O, O=CN1CC(Cc2ccccc2)CC1=[OH+], 9.148
methyl: CC1CC(=O)N(C=O)C1, CC1CC(=[OH+])N(C=O)C1, 8.915
nitro: O=CN1CC([N+](=O)[O-])CC1=O, O=CN1CC([N+](=O)[O-])CC1=[OH+], 8.510
carbamoyl: NC(=O)C1CC(=O)N(C=O)C1, NC(=O)C1CC(=[OH+])N(C=O)C1, 8.994
dimethylamino: CN(C)C1CC(=O)N(C=O)C1, CN(C)C1CC(=[OH+])N(C=O)C1, 8.926
methoxy: COC1CC(=O)N(C=O)C1, COC1CC(=[OH+])N(C=O)C1, 8.917
carboxy: O=CN1CC(C(=O)O)CC1=O, O=CN1CC(C(=O)O)CC1=[OH+], 8.811
phenyl: O=CN1CC(c2ccccc2)CC1=O, O=CN1CC(c2ccccc2)CC1=[OH+], 8.956
chloro: O=CN1CC(Cl)CC1=O, O=CN1CC(Cl)CC1=[OH+], 8.684
trifluoromethyl: O=CN1CC(C(F)(F)F)CC1=O, O=CN1CC(C(F)(F)F)CC1=[OH+], 8.629
formyl: O=CC1CC(=O)N(C=O)C1, O=CC1CC(=[OH+])N(C=O)C1, 8.769
acetyl: CC(=O)C1CC(=O)N(C=O)C1, CC(=O)C1CC(=[OH+])N(C=O)C1, 8.915